# Bonds broken and formed, calculated (isolated molecules, 298.15 K, bond dissociation enthalpies in kJ/mol, machine-learned potential, ±2 kJ/mol)

CSc1cccc(C)n1 + N (ammonia) -> CSc1cccc(CN)n1 + [H][H] (hydrogen)
Broken: C-H in CSc1cccc(C)n1 379, N-H in N (ammonia) 449
Formed: C-N in CSc1cccc(CN)n1 312, H-H in [H][H] (hydrogen) 435
ΔH = 828 - 747 = 81 kJ/mol

C#Cc1ccc(C=O)cn1 + [H][H] (hydrogen) -> C#C (acetylene) + O=Cc1cccnc1 (3-formylpyridine)
Broken: C-C in C#Cc1ccc(C=O)cn1 557, H-H in [H][H] (hydrogen) 435
Formed: C-H in C#C (acetylene) 557, C-H in O=Cc1cccnc1 (3-formylpyridine) 450
ΔH = 992 - 1007 = -15 kJ/mol